Computed conformers (gas phase, atoms numbered as in the SMILES, hydrogens last, ±0.4 kJ/mol)

C#C[C@H]1CN([C@](/C=N/O)(Nc2cn[nH]c2)[N+](=O)[O-])CS1

conformer	shape	energy above the lowest (kJ/mol)
1	C4-N5-C6-C7 -44°; N5-C6-C7-N8 113°; C7-N8-O9-H26 -179°; N5-C6-N10-C11 67°; C6-N10-C11-C12 124°	0.00
2	C4-N5-C6-C7 -61°; N5-C6-C7-N8 -18°; C7-N8-O9-H26 180°; N5-C6-N10-C11 58°; C6-N10-C11-C12 172°	2.32
3	C4-N5-C6-C7 69°; N5-C6-C7-N8 -9°; C7-N8-O9-H26 -179°; N5-C6-N10-C11 -177°; C6-N10-C11-C12 -95°	5.72
4	C4-N5-C6-C7 -62°; N5-C6-C7-N8 -18°; C7-N8-O9-H26 179°; N5-C6-N10-C11 64°; C6-N10-C11-C12 -26°	6.54
5	C4-N5-C6-C7 66°; N5-C6-C7-N8 -115°; C7-N8-O9-H26 179°; N5-C6-N10-C11 -25°; C6-N10-C11-C12 147°; hydrogen bond N10-H···N8 2.13 Å	10.68

C#C[C@H]1CN([C@](/C=N\O)(Nc2cn[nH]c2)[N+](=O)[O-])CS1

conformer	shape	energy above the lowest (kJ/mol)
1	C4-N5-C6-C7 -178°; N5-C6-C7-N8 174°; C7-N8-O9-H26 -176°; N5-C6-N10-C11 81°; C6-N10-C11-C12 118°	0.00
2	C4-N5-C6-C7 -53°; N5-C6-C7-N8 175°; C7-N8-O9-H26 -175°; N5-C6-N10-C11 76°; C6-N10-C11-C12 -66°	1.81
3	C4-N5-C6-C7 -39°; N5-C6-C7-N8 -65°; C7-N8-O9-H26 180°; N5-C6-N10-C11 172°; C6-N10-C11-C12 -92°	3.28
4	C4-N5-C6-C7 67°; N5-C6-C7-N8 177°; C7-N8-O9-H26 -176°; N5-C6-N10-C11 -36°; C6-N10-C11-C12 150°; hydrogen bond N10-H···O9 2.14 Å	9.62
5	C4-N5-C6-C7 104°; N5-C6-C7-N8 -57°; C7-N8-O9-H26 179°; N5-C6-N10-C11 178°; C6-N10-C11-C12 -95°	11.36